# Enthalpies of homolysis (calculated, isolated molecules, 298.15 K, some bonds left out, ±0.5 kcal/mol)

## C1Cc2nn[nH]c2CN1

bond: radicals formed, enthalpy of homolysis (kcal/mol)
C-H: [CH]1Cc2nn[nH]c2CN1 + [H], 93.3
C-H: [CH]1CNCc2[nH]nnc21 + [H], 90.8
N-H: C1CC2=C(CN1)[N]N=N2 + [H], 101.3
C-H: [CH]1NCCc2nn[nH]c21 + [H], 81.0
N-H: C1Cc2nn[nH]c2C[N]1 + [H], 96.3

## C1Cc2nnoc2C1

C-H: [CH]1Cc2nnoc2C1 + [H], 97.3
C-H: [CH]1CCc2nnoc21 + [H], 86.0